Isomers (calculated, isolated molecules, 298.15 K):

C9H19OP (±0.5 kcal/mol)

isomer: relative enthalpy (kcal/mol)
C[C@H]1CCC[C@@H](P(C)(C)=O)C1: 0.0
CP(C)(=O)CCCCC1CC1: 27.8
CP(C)[C@H](C=O)CC(C)(C)C: 43.2
CO[C@H]1CCCC[C@@H]1P(C)C: 48.4

C10H13NO2 (±0.2 kcal/mol)

NC[C@H](O)/C=C\Oc1ccccc1: 0.0
NC[C@H](O)/C=C/Oc1ccccc1: 0.1

C5H9F2NO (±0.19 kcal/mol)

CN(C)[C@H]1O[C@@H]1C(F)F: 0.0
CN(C)[C@H]1O[C@H]1C(F)F: 0.0

C5H9FO2Si (±0.4 kcal/mol)

O=C(/C=C(\O)[SiH3])CCF: 0.0
O=C(/C=C/CF)OC[SiH3]: 5.5